Enthalpies of homolysis, computed (isolated molecules, 298.15 K, some bonds left out, machine-learned potential, ±0.5 kcal/mol)

**C=CCCN=C=S**

bond	radicals formed	enthalpy of homolysis (kcal/mol)
C-C	vinyl radical ([CH]=C) + [CH2]CN=C=S	102.2
C-C	allyl radical ([CH2]C=C) + [CH2]N=C=S	66.8
C-N	[CH2]CC=C + [N]=C=S	75.2
C-H	[CH]=CCCN=C=S + hydrogen atom ([H])	111.7
C-H	C=[C]CCN=C=S + hydrogen atom ([H])	108.3
C-H	C=C[CH]CN=C=S + hydrogen atom ([H])	87.3
C-H	C=CC[CH]N=C=S + hydrogen atom ([H])	89.7

**NC(=O)C1NCCS1**

bond	radicals formed	enthalpy of homolysis (kcal/mol)
C-N	amino radical ([NH2]) + O=[C]C1NCCS1	100.2
C-C	N[C]=O + [CH]1NCCS1	79.3
N-H	[NH]C(=O)C1NCCS1 + hydrogen atom ([H])	112.7
C-H	NC(=O)[C]1NCCS1 + hydrogen atom ([H])	81.0
N-H	NC(=O)C1[N]CCS1 + hydrogen atom ([H])	94.9
C-H	NC(=O)C1N[CH]CS1 + hydrogen atom ([H])	93.6
C-H	NC(=O)C1NC[CH]S1 + hydrogen atom ([H])	92.7

**C#Cc1ccc(O)o1**

bond	radicals formed	enthalpy of homolysis (kcal/mol)
C-O	C#Cc1cc[c]o1 + hydroxyl radical ([OH])	118.6
C-H	[C]#Cc1ccc(O)o1 + hydrogen atom ([H])	120.2
C-H	C#Cc1[c]cc(O)o1 + hydrogen atom ([H])	120.2
C-H	C#Cc1c[c]c(O)o1 + hydrogen atom ([H])	121.9
O-H	C#Cc1ccc([O])o1 + hydrogen atom ([H])	66.1

**CC(=O)c1nnns1**

bond	radicals formed	enthalpy of homolysis (kcal/mol)
C-C	methyl radical ([CH3]) + O=[C]c1nnns1	90.8
C-C	acetyl radical (C[C]=O) + [c]1nnns1	99.4
C-H	[CH2]C(=O)c1nnns1 + hydrogen atom ([H])	95.6

**COC(=O)CNCS**

bond	radicals formed	enthalpy of homolysis (kcal/mol)
C-O	methoxy radical (C[O]) + O=[C]CNCS	100.4
C-C	CO[C]=O + [CH2]NCS	85.5
C-N	[CH2]C(=O)OC + [NH]CS	79.2
C-N	COC(=O)C[NH] + [CH2]S	77.8
C-S	[CH2]NCC(=O)OC + sulfanyl radical ([SH])	68.4
C-H	[CH2]OC(=O)CNCS + hydrogen atom ([H])	99.2
C-H	COC(=O)[CH]NCS + hydrogen atom ([H])	80.6
N-H	COC(=O)C[N]CS + hydrogen atom ([H])	97.7
C-H	COC(=O)CN[CH]S + hydrogen atom ([H])	90.7
S-H	COC(=O)CNC[S] + hydrogen atom ([H])	86.8

**CSc1cc(O)ccn1**

bond	radicals formed	enthalpy of homolysis (kcal/mol)
C-S	methyl radical ([CH3]) + Oc1ccnc([S])c1	74.2
C-S	C[S] + Oc1c[c]ncc1	84.5
C-O	CSc1c[c]ccn1 + hydroxyl radical ([OH])	112.6
C-H	[CH2]Sc1cc(O)ccn1 + hydrogen atom ([H])	94.8
C-H	CSc1[c]c(O)ccn1 + hydrogen atom ([H])	114.3
O-H	CSc1cc([O])ccn1 + hydrogen atom ([H])	95.1
C-H	CSc1cc(O)[c]cn1 + hydrogen atom ([H])	114.9
C-H	CSc1cc(O)c[c]n1 + hydrogen atom ([H])	107.8

**O=[N+]([O-])CC#CCF**

bond	radicals formed	enthalpy of homolysis (kcal/mol)
C-C	[CH2][N+](=O)[O-] + [C]#CCF	120.4
C-C	[C]#CC[N+](=O)[O-] + [CH2]F	124.2
C-F	[CH2]C#CC[N+](=O)[O-] + fluorine atom ([F])	97.4
C-H	O=[N+]([O-])[CH]C#CCF + hydrogen atom ([H])	87.2
C-H	O=[N+]([O-])CC#C[CH]F + hydrogen atom ([H])	88.9
C-N	O=[N+][O-] + [CH2]C#CCF	44.6

**O=COCCC(=O)O**

bond	radicals formed	enthalpy of homolysis (kcal/mol)
C-O	formyl radical ([CH]=O) + [O]CCC(=O)O	99.9
C-O	[O]C=O + [CH2]CC(=O)O	91.3
C-C	[CH2]OC=O + [CH2]C(=O)O	85.6
C-C	[CH2]COC=O + O=[C]O	93.1
C-O	O=[C]CCOC=O + hydroxyl radical ([OH])	109.8
C-H	O=[C]OCCC(=O)O + hydrogen atom ([H])	99.5
C-H	O=CO[CH]CC(=O)O + hydrogen atom ([H])	99.1
C-H	O=COC[CH]C(=O)O + hydrogen atom ([H])	96.1
O-H	[O]C(=O)CCOC=O + hydrogen atom ([H])	110.3